**Calculated bond lengths and angles (isolated molecules, atoms numbered as in the SMILES, hydrogens last)**

CS(=O)(=O)CC(=S)OCc1ccc(C#N)cc1:

bond: length (Å)
C1-S2: 1.762
S2=O3: 1.433
S2=O4: 1.431
S2-C5: 1.796
C5-C6: 1.500
C6=S7: 1.629
C6-O8: 1.328
O8-C9: 1.437
C9-C10: 1.504
C10:C11: 1.394
C11:C12: 1.388
C12:C13: 1.396
C13-C14: 1.435
C14#N15: 1.158
C13:C16: 1.396
C16:C17: 1.387
C17:C10: 1.393

angle: value (degrees)
C1-S2-O3: 108.2
C1-S2-O4: 108.5
C1-S2-C5: 104.6
O3-S2-O4: 120.3
O3-S2-C5: 108.3
O4-S2-C5: 105.8
S2-C5-C6: 113.8
C5-C6-S7: 123.5
C5-C6-O8: 109.9
S7-C6-O8: 126.6
C6-O8-C9: 118.2
O8-C9-C10: 112.2
C9-C10-C11: 120.6
C9-C10-C17: 119.5

CS(=O)(=O)COC(=S)CC=O:

bond: length (Å)
C1-S2: 1.762
S2=O3: 1.430
S2=O4: 1.432
S2-C5: 1.788
C5-O6: 1.416
O6-C7: 1.337
C7=S8: 1.622
C7-C9: 1.498
C9-C10: 1.514
C10=O11: 1.204

angle: value (degrees)
C1-S2-O3: 108.8
C1-S2-O4: 109.5
C1-S2-C5: 102.8
O3-S2-O4: 120.8
O3-S2-C5: 108.6
O4-S2-C5: 105.0
S2-C5-O6: 107.3
C5-O6-C7: 118.3
O6-C7-S8: 126.1
O6-C7-C9: 108.7
S8-C7-C9: 125.1
C7-C9-C10: 112.2
C9-C10-O11: 124.6